Calculated deprotonation enthalpies (isolated molecules, 298.15 K, from a machine-learned potential, ±2 kJ/mol)

CC(=O)OC1CC(=O)N(Cc2ccccc2)C1:

ion formed	atom	deprotonation enthalpy (kJ/mol)
CC(=O)OC1[CH-]C(=O)N(Cc2ccccc2)C1	C	1506
[CH2-]C(=O)OC1CC(=O)N(Cc2ccccc2)C1	C	1521

C#Cc1cccc(OC)n1:

ion formed	atom	deprotonation enthalpy (kJ/mol)
[C-]#Cc1cccc(OC)n1	C	1541

CCCC(=O)C=CCC(C)=O:

ion formed	atom	deprotonation enthalpy (kJ/mol)
CCCC(=O)C=C[CH-]C(C)=O	C	1409
CC[CH-]C(=O)C=CCC(C)=O	C	1477
[CH2-]C(=O)CC=CC(=O)CCC	C	1494